# Heats of reaction (calculated, gas phase, 298.15 K, ±0.8 kcal/mol)

{"reaction": "O=CC=Cc1ccc(C(F)(F)F)cc1 + hydrogen bromide (Br) -> O=CCC(Br)c1ccc(C(F)(F)F)cc1", "type": "addition of hydrogen bromide to the C=C bond", "heat_of_reaction_kcal_per_mol": -10.6}
{"reaction": "O=CC=Cc1ccc(C(F)(F)F)cc1 + chlorine (ClCl) -> O=CC=Cc1ccc(C(F)(F)F)cc1Cl + hydrogen chloride (Cl)", "type": "chlorination of the aromatic ring", "heat_of_reaction_kcal_per_mol": -27.5}
{"reaction": "O=CC=Cc1ccc(C(F)(F)F)cc1 + hydrogen cyanide (C#N) -> N#CC(O)C=Cc1ccc(C(F)(F)F)cc1", "type": "addition of hydrogen cyanide to the carbonyl group", "heat_of_reaction_kcal_per_mol": -9.0}
{"reaction": "O=CC=Cc1ccc(C(F)(F)F)cc1 + hydrogen ([H][H]) -> OCC=Cc1ccc(C(F)(F)F)cc1", "type": "hydrogenation of the C=O bond", "heat_of_reaction_kcal_per_mol": -13.9}